Conformers of CC(=O)N[C@H](Cl)[C@@](C)(F)C1COCOC1, computed (gas phase, atoms numbered as in the SMILES, hydrogens last, from a machine-learned potential, ±0.4 kJ/mol):

{"conformer": "1", "shape": "C1-C2-N4-C5 173°; C2-N4-C5-Cl6 -104°; N4-C5-C7-C8 66°; C5-C7-C10-C11 -53°; C7 on C10 equatorial", "relative_energy_kj_per_mol": 0.0}
{"conformer": "2", "shape": "C1-C2-N4-C5 170°; C2-N4-C5-Cl6 -112°; N4-C5-C7-C8 58°; C5-C7-C10-C11 73°; C7 on C10 equatorial", "relative_energy_kj_per_mol": 5.6}
{"conformer": "3", "shape": "C1-C2-N4-C5 -16°; C2-N4-C5-Cl6 -77°; N4-C5-C7-C8 -63°; C5-C7-C10-C11 180°; C7 on C10 equatorial", "relative_energy_kj_per_mol": 7.3}
{"conformer": "4", "shape": "C1-C2-N4-C5 178°; C2-N4-C5-Cl6 -100°; N4-C5-C7-C8 -158°; C5-C7-C10-C11 -47°; C7 on C10 equatorial", "relative_energy_kj_per_mol": 8.8}
{"conformer": "5", "shape": "C1-C2-N4-C5 -18°; C2-N4-C5-Cl6 -76°; N4-C5-C7-C8 65°; C5-C7-C10-C11 -55°; C7 on C10 equatorial", "relative_energy_kj_per_mol": 8.9}